Geometry (calculated, isolated molecules, Å, at the energy minimum):

33
C10H18O3S2
H -0.00 -2.06 -2.48
C -0.67 -0.28 -1.47
H -3.00 -1.70 -2.08
C -0.86 -1.73 -1.88
H -2.11 -1.27 -3.55
C -2.12 -1.94 -2.69
H -0.99 -0.65 1.48
S -0.95 -2.79 -0.41
H 0.39 -0.48 2.55
C 0.67 -0.02 -0.77
H -0.96 1.67 1.25
C 0.92 3.78 2.00
C 0.04 1.24 1.22
H 1.44 -2.80 -0.43
H 0.77 -2.94 1.19
C 0.90 -0.91 0.46
O 2.31 1.63 2.46
O -2.22 -3.25 -3.23
H 1.47 -0.16 -1.50
H 1.45 4.32 2.77
S 0.95 2.09 2.50
O 0.20 1.98 3.72
H -1.50 0.01 -0.82
H -0.72 0.36 -2.36
H 1.76 1.68 -0.03
C 0.69 -2.40 0.25
C 0.03 -0.27 1.55
H 0.22 2.13 -0.79
H 1.95 -0.77 0.76
H -2.10 -3.87 -2.51
H 1.43 3.89 1.04
H -0.11 4.12 1.94
C 0.71 1.38 -0.16
SMILES: CS(=O)(=O)[C@@H]1C[C@H]2CS[C@@H](CO)C[C@H]2C1